**Computed vibrations (gas phase, harmonic)**

C=C(/C=C\C(N)=O)c1ccc(N)cc1, C11H12N2O

Frequencies (harmonic, cm-1): 35, 50, 76, 82, 150, 160, 220, 252, 292, 294, 368, 395, 414, 420, 454, 465, 492, 532, 535, 598, 611, 649, 670, 691, 728, 753, 779, 815, 832, 840, 851, 876, 914, 960, 970, 981, 999, 1031, 1091, 1114, 1136, 1147, 1201, 1227, 1309, 1312, 1347, 1357, 1376, 1418, 1454, 1469, 1558, 1618, 1624, 1636, 1656, 1673, 1674, 1753, 3148, 3152, 3168, 3177, 3185, 3186, 3199, 3242, 3570, 3586, 3674, 3721
Zero-point energy: 5.728 eV
Entropy at 298.15 K (vibrations below 60 cm^-1 counted as 60): 475.7 J/(mol K)
Rotational constants (GHz): 1.011, 0.560, 0.423

Nc1ccc([C@H]2C=C2F)cc1, C9H8FN

Frequencies (harmonic, cm-1): 28, 79, 133, 203, 268, 287, 360, 373, 403, 416, 484, 544, 601, 635, 652, 675, 715, 747, 780, 830, 845, 855, 943, 952, 971, 992, 1033, 1063, 1094, 1144, 1195, 1220, 1292, 1307, 1323, 1355, 1399, 1476, 1560, 1635, 1657, 1675, 1867, 3082, 3165, 3167, 3181, 3183, 3313, 3566, 3668
Zero-point energy: 3.992 eV
Entropy at 298.15 K (vibrations below 60 cm^-1 counted as 60): 404.7 J/(mol K)
Rotational constants (GHz): 3.134, 0.563, 0.519

CCO[C@]1(C(F)F)C[C@H](B(O)O)C[C@H]1C(F)(F)F, C9H14BF5O3

Frequencies (harmonic, cm-1): 22, 29, 38, 56, 80, 96, 100, 111, 139, 161, 177, 204, 250, 255, 272, 302, 304, 321, 332, 355, 432, 463, 507, 509, 534, 541, 568, 600, 616, 647, 674, 696, 716, 769, 814, 824, 889, 900, 936, 965, 994, 1013, 1035, 1042, 1051, 1082, 1104, 1122, 1133, 1148, 1156, 1174, 1182, 1188, 1206, 1228, 1268, 1280, 1303, 1307, 1318, 1330, 1340, 1352, 1386, 1405, 1409, 1428, 1431, 1437, 1438, 1492, 1502, 1508, 1515, 1536, 3043, 3049, 3058, 3063, 3070, 3078, 3088, 3123, 3124, 3126, 3130, 3137, 3853, 3893
Zero-point energy: 6.688 eV
Entropy at 298.15 K (vibrations below 60 cm^-1 counted as 60): 579.9 J/(mol K)
Rotational constants (GHz): 0.439, 0.334, 0.271

CCO[C@]1(C(F)F)C[C@@H](B(O)O)C[C@@H]1C(F)(F)F, C9H14BF5O3

Frequencies (harmonic, cm-1): 11, 19, 44, 61, 65, 85, 91, 122, 129, 163, 192, 218, 241, 257, 261, 287, 307, 313, 350, 372, 428, 465, 504, 522, 527, 549, 574, 580, 609, 650, 678, 696, 732, 783, 824, 829, 846, 924, 942, 965, 994, 1012, 1025, 1032, 1044, 1073, 1105, 1122, 1123, 1141, 1152, 1180, 1183, 1191, 1210, 1225, 1258, 1288, 1310, 1313, 1317, 1336, 1346, 1361, 1388, 1405, 1406, 1409, 1433, 1435, 1442, 1492, 1499, 1509, 1513, 1539, 3018, 3030, 3050, 3061, 3084, 3089, 3096, 3127, 3131, 3136, 3138, 3140, 3858, 3897
Zero-point energy: 6.688 eV
Entropy at 298.15 K (vibrations below 60 cm^-1 counted as 60): 582.2 J/(mol K)
Rotational constants (GHz): 0.445, 0.320, 0.278

CC(=O)NC[C@H](N)CC(C)(C)C, C9H20N2O

Frequencies (harmonic, cm-1): 14, 32, 58, 65, 80, 118, 165, 227, 235, 257, 269, 280, 292, 302, 313, 360, 384, 411, 429, 448, 502, 540, 590, 629, 662, 762, 853, 865, 886, 935, 948, 952, 959, 967, 1003, 1011, 1042, 1051, 1060, 1100, 1137, 1157, 1177, 1225, 1243, 1273, 1286, 1300, 1314, 1355, 1386, 1397, 1402, 1404, 1410, 1422, 1434, 1475, 1480, 1488, 1491, 1492, 1495, 1506, 1514, 1515, 1523, 1553, 1657, 1741, 2996, 3013, 3022, 3024, 3031, 3041, 3056, 3064, 3097, 3099, 3100, 3103, 3106, 3122, 3127, 3136, 3152, 3493, 3591, 3630
Zero-point energy: 7.892 eV
Entropy at 298.15 K (vibrations below 60 cm^-1 counted as 60): 512.2 J/(mol K)
Rotational constants (GHz): 2.021, 0.360, 0.341

C#Cc1nnc(NC(=O)Nc2nnsn2)c2cccc(B(O)O)c12, C12H8BN7O3S

Frequencies (harmonic, cm-1): 13, 21, 29, 46, 54, 71, 85, 119, 129, 139, 140, 166, 176, 189, 262, 284, 305, 332, 342, 370, 379, 450, 461, 474, 488, 498, 505, 545, 550, 555, 576, 592, 613, 637, 644, 664, 668, 680, 686, 708, 746, 755, 765, 784, 801, 811, 812, 839, 851, 886, 896, 932, 1001, 1005, 1019, 1034, 1048, 1065, 1112, 1132, 1191, 1197, 1201, 1250, 1268, 1318, 1351, 1356, 1370, 1382, 1415, 1423, 1466, 1494, 1535, 1564, 1584, 1613, 1632, 1640, 1803, 2174, 3177, 3192, 3209, 3318, 3458, 3659, 3847, 3891
Zero-point energy: 5.760 eV
Entropy at 298.15 K (vibrations below 60 cm^-1 counted as 60): 628.0 J/(mol K)
Rotational constants (GHz): 0.588, 0.094, 0.082